# Bond lengths and angles (calculated, isolated molecules, atoms numbered as in the SMILES, hydrogens last)

## COCC(C)(C)Cc1ccccc1

bond: length (Å)
- C1-O2: 1.408
- O2-C3: 1.412
- C3-C4: 1.522
- C4-C5: 1.526
- C4-C6: 1.527
- C4-C7: 1.544
- C7-C8: 1.504
- C8:C9: 1.397
- C9:C10: 1.390
- C10:C11: 1.391
- C11:C12: 1.390
- C12:C13: 1.391
- C13:C8: 1.395
- C1-H14: 1.095
- C1-H15: 1.086
- C1-H16: 1.094
- C3-H17: 1.097
- C3-H18: 1.099
- C5-H19: 1.091
- C5-H20: 1.091
- C5-H21: 1.090
- C6-H22: 1.091
- C6-H23: 1.091
- C6-H24: 1.089
- C7-H25: 1.090
- C7-H26: 1.093
- C9-H27: 1.083
- C10-H28: 1.081
- C11-H29: 1.081
- C12-H30: 1.081
- C13-H31: 1.083

angle: value (degrees)
- C1-O2-C3: 111.3
- O2-C3-C4: 110.1
- C3-C4-C5: 107.7
- C3-C4-C6: 109.6
- C3-C4-C7: 110.8
- C5-C4-C6: 109.6
- C5-C4-C7: 111.0
- C6-C4-C7: 108.1
- C4-C7-C8: 115.4
- C7-C8-C9: 120.5
- C7-C8-C13: 121.2
- C9-C8-C13: 118.3
- C8-C9-C10: 120.9
- C9-C10-C11: 120.2

## O=C(O[C@H]1CCNCO1)c1cccc2ccccc12

bond: length (Å)
- O1=C2: 1.203
- C2-O3: 1.360
- O3-C4: 1.410
- C4-C5: 1.511
- C5-C6: 1.530
- C6-N7: 1.460
- N7-C8: 1.433
- C8-O9: 1.429
- C2-C10: 1.487
- C10:C11: 1.378
- C11:C12: 1.407
- C12:C13: 1.369
- C13:C14: 1.416
- C14:C15: 1.416
- C15:C16: 1.369
- C16:C17: 1.410
- C17:C18: 1.372
- C18:C19: 1.420
- O9-C4: 1.405
- C19:C10: 1.431
- C19:C14: 1.422
- C4-H20: 1.094
- C5-H21: 1.091
- C5-H22: 1.090
- C6-H23: 1.093
- C6-H24: 1.088
- N7-H25: 1.013
- C8-H26: 1.095
- C8-H27: 1.085
- C11-H28: 1.079
- C12-H29: 1.080
- C13-H30: 1.082
- C15-H31: 1.082
- C16-H32: 1.081
- C17-H33: 1.081
- C18-H34: 1.077

angle: value (degrees)
- O1-C2-O3: 123.0
- O1-C2-C10: 126.0
- O3-C2-C10: 111.0
- C2-O3-C4: 115.9
- O3-C4-C5: 108.7
- O3-C4-O9: 106.4
- C5-C4-O9: 110.9
- C4-C5-C6: 108.3
- C5-C6-N7: 112.3
- C6-N7-C8: 110.7
- N7-C8-O9: 113.7
- C8-O9-C4: 110.2
- C2-C10-C11: 118.1
- C2-C10-C19: 121.5

## N#Cc1ccc(COC(=O)/C=C/C2CC2)cc1

bond: length (Å)
- N1#C2: 1.158
- C2-C3: 1.435
- C3:C4: 1.396
- C4:C5: 1.386
- C5:C6: 1.395
- C6-C7: 1.502
- C7-O8: 1.439
- O8-C9: 1.351
- C9=O10: 1.208
- C9-C11: 1.471
- C11=C12: 1.337
- C12-C13: 1.462
- C13-C14: 1.513
- C14-C15: 1.492
- C6:C16: 1.394
- C16:C17: 1.388
- C17:C3: 1.396
- C15-C13: 1.513
- C4-H18: 1.080
- C5-H19: 1.082
- C7-H20: 1.087
- C7-H21: 1.087
- C11-H22: 1.081
- C12-H23: 1.086
- C13-H24: 1.081
- C14-H25: 1.079
- C14-H26: 1.079
- C15-H27: 1.079
- C15-H28: 1.078
- C16-H29: 1.080
- C17-H30: 1.080

angle: value (degrees)
- N1-C2-C3: 179.9
- C2-C3-C4: 119.8
- C2-C3-C17: 119.9
- C4-C3-C17: 120.3
- C3-C4-C5: 119.4
- C4-C5-C6: 120.7
- C5-C6-C7: 119.7
- C5-C6-C16: 119.4
- C7-C6-C16: 120.8
- C6-C7-O8: 111.1
- C7-O8-C9: 115.3
- O8-C9-O10: 123.3
- O8-C9-C11: 110.6
- O10-C9-C11: 126.1

## O=C(F)/C=C/[C@H](O)Br

bond: length (Å)
- O1=C2: 1.185
- C2-F3: 1.352
- C2-C4: 1.467
- C4=C5: 1.334
- C5-C6: 1.484
- C6-O7: 1.374
- C6-Br8: 1.991
- C4-H9: 1.078
- C5-H10: 1.080
- C6-H11: 1.088
- O7-H12: 0.960

angle: value (degrees)
- O1-C2-F3: 120.3
- O1-C2-C4: 126.9
- F3-C2-C4: 112.8
- C2-C4-C5: 122.5
- C4-C5-C6: 122.8
- C5-C6-O7: 111.1
- C5-C6-Br8: 106.9
- O7-C6-Br8: 111.2

## NCN(C(=O)O)c1ccc(F)cc1

bond: length (Å)
- N1-C2: 1.435
- C2-N3: 1.476
- N3-C4: 1.357
- C4=O5: 1.214
- C4-O6: 1.351
- N3-C7: 1.421
- C7:C8: 1.393
- C8:C9: 1.390
- C9:C10: 1.382
- C10-F11: 1.342
- C10:C12: 1.383
- C12:C13: 1.388
- C13:C7: 1.393
- N1-H14: 1.010
- N1-H15: 1.011
- C2-H16: 1.087
- C2-H17: 1.087
- O6-H18: 0.964
- C8-H19: 1.081
- C9-H20: 1.079
- C12-H21: 1.080
- C13-H22: 1.079

angle: value (degrees)
- N1-C2-N3: 116.6
- C2-N3-C4: 115.7
- C2-N3-C7: 120.0
- C4-N3-C7: 124.2
- N3-C4-O5: 123.9
- N3-C4-O6: 113.5
- O5-C4-O6: 122.6
- N3-C7-C8: 119.4
- N3-C7-C13: 121.0
- C8-C7-C13: 119.5
- C7-C8-C9: 120.6
- C8-C9-C10: 118.5
- C9-C10-F11: 118.9
- C9-C10-C12: 122.1

## C=C[C@H]1CCc2ncccc2O1

bond: length (Å)
- C1=C2: 1.330
- C2-C3: 1.502
- C3-C4: 1.524
- C4-C5: 1.521
- C5-C6: 1.500
- C6:N7: 1.337
- N7:C8: 1.332
- C8:C9: 1.391
- C9:C10: 1.384
- C10:C11: 1.390
- C11-O12: 1.363
- O12-C3: 1.428
- C11:C6: 1.398
- C1-H13: 1.080
- C1-H14: 1.081
- C2-H15: 1.085
- C3-H16: 1.091
- C4-H17: 1.091
- C4-H18: 1.090
- C5-H19: 1.092
- C5-H20: 1.088
- C8-H21: 1.082
- C9-H22: 1.080
- C10-H23: 1.081

angle: value (degrees)
- C1-C2-C3: 125.3
- C2-C3-C4: 111.8
- C2-C3-O12: 111.6
- C4-C3-O12: 110.9
- C3-C4-C5: 109.7
- C4-C5-C6: 109.7
- C5-C6-N7: 118.1
- C5-C6-C11: 120.1
- N7-C6-C11: 121.8
- C6-N7-C8: 118.7
- N7-C8-C9: 123.1
- C8-C9-C10: 118.6
- C9-C10-C11: 118.5
- C10-C11-O12: 116.8